Conformers (computed, isolated molecules, atoms numbered as in the SMILES, hydrogens last, ±0.4 kJ/mol)

**CC(=O)[C@H]1C[C@@H]1/C=C/CN**

conformer: shape | ΔE (kJ/mol)
- 1: C1-C2-C4-C5 150°; C5-C6-C7-C8 18°; C7-C8-C9-N10 -125°; C8-C9-N10-H22 65° | 0.00
- 2: C1-C2-C4-C5 151°; C5-C6-C7-C8 21°; C7-C8-C9-N10 -117°; C8-C9-N10-H22 -63° | 0.46
- 3: C1-C2-C4-C5 149°; C5-C6-C7-C8 22°; C7-C8-C9-N10 0°; C8-C9-N10-H22 -59° | 0.85
- 4: C1-C2-C4-C5 150°; C5-C6-C7-C8 -95°; C7-C8-C9-N10 -124°; C8-C9-N10-H22 -174° | 1.44
- 5: C1-C2-C4-C5 149°; C5-C6-C7-C8 -27°; C7-C8-C9-N10 122°; C8-C9-N10-H22 175° | 2.33

**CC(=O)[C@H]1C[C@@H]1/C=C\CN**

- 1: C1-C2-C4-C5 151°; C5-C6-C7-C8 153°; C7-C8-C9-N10 -127°; C8-C9-N10-H22 -176° | 0.00
- 2: C1-C2-C4-C5 151°; C5-C6-C7-C8 151°; C7-C8-C9-N10 -119°; C8-C9-N10-H22 -62° | 0.75
- 3: C1-C2-C4-C5 155°; C5-C6-C7-C8 -141°; C7-C8-C9-N10 111°; C8-C9-N10-H22 -49° | 6.18
- 4: C1-C2-C4-C5 149°; C5-C6-C7-C8 55°; C7-C8-C9-N10 -125°; C8-C9-N10-H22 66° | 7.51
- 5: C1-C2-C4-C5 151°; C5-C6-C7-C8 72°; C7-C8-C9-N10 127°; C8-C9-N10-H22 -66° | 9.43